## Conformers, calculated (isolated molecules, atoms numbered as in the SMILES, hydrogens last, from a machine-learned potential, ±0.4 kJ/mol)

### CC(=O)c1nc(N(N)C(=O)O)cc([P@@](C)CBr)n1

conformer: shape | relative energy (kJ/mol)
1: C1-C2-C4-N5 -178°; N5-C6-N7-N8 -180°; C6-N7-N8-H22 -124°; C6-N7-C9-O10 180°; N7-C9-O11-H24 0°; hydrogen bond O11-H···N5 1.66 Å | 0.00
2: C1-C2-C4-N5 -179°; N5-C6-N7-N8 180°; C6-N7-N8-H22 -127°; C6-N7-C9-O10 179°; N7-C9-O11-H24 0°; hydrogen bond O11-H···N5 1.67 Å | 4.11
3: C1-C2-C4-N5 178°; N5-C6-N7-N8 180°; C6-N7-N8-H22 -126°; C6-N7-C9-O10 179°; N7-C9-O11-H24 0°; hydrogen bond O11-H···N5 1.67 Å | 9.27
4: C1-C2-C4-N5 -180°; N5-C6-N7-N8 180°; C6-N7-N8-H22 123°; C6-N7-C9-O10 -180°; N7-C9-O11-H24 0°; hydrogen bond O11-H···N5 1.67 Å | 12.86
5: C1-C2-C4-N5 0°; N5-C6-N7-N8 2°; C6-N7-N8-H22 60°; C6-N7-C9-O10 -2°; N7-C9-O11-H24 0° | 17.18

### CC(=O)c1nc(/N=N/c2nnn[nH]2)c(O[C@@H]2CCCCO2)cc1C

1: C1-C2-C4-N5 0°; N5-C6-N7-N8 4°; N7-N8-C9-N10 176°; C6-C14-O15-C16 -34°; C14-O15-C16-C17 -136°; O15 on C16 axial; hydrogen bond N13-H···O21 1.92 Å | 0.00
2: C1-C2-C4-N5 -1°; N5-C6-N7-N8 -23°; N7-N8-C9-N10 178°; C6-C14-O15-C16 174°; C14-O15-C16-C17 -169°; O15 on C16 axial | 2.87
3: C1-C2-C4-N5 3°; N5-C6-N7-N8 22°; N7-N8-C9-N10 6°; C6-C14-O15-C16 -178°; C14-O15-C16-C17 -174°; O15 on C16 axial | 10.41
4: C1-C2-C4-N5 -1°; N5-C6-N7-N8 4°; N7-N8-C9-N10 -5°; C6-C14-O15-C16 25°; C14-O15-C16-C17 171°; O15 on C16 equatorial | 12.75
5: C1-C2-C4-N5 1°; N5-C6-N7-N8 137°; N7-N8-C9-N10 -19°; C6-C14-O15-C16 -177°; C14-O15-C16-C17 -173°; O15 on C16 axial | 21.39

### CC(=O)c1nc(O)c2c(C)cccc2n1

1: C1-C2-C4-N5 -180°; N5-C6-O7-H19 0° | 0.00
2: C1-C2-C4-N5 0°; N5-C6-O7-H19 0° | 7.77
3: C1-C2-C4-N5 -6°; N5-C6-O7-H19 0° | 13.44

### CC(=O)c1nc(P(C)C)nc2c1NCC2

1: C1-C2-C4-N5 2°; N5-C6-P7-C8 -134°; hydrogen bond N13-H···O3 2.21 Å | 0.00
2: C1-C2-C4-N5 2°; N5-C6-P7-C8 27°; hydrogen bond N13-H···O3 2.21 Å | 0.27
3: C1-C2-C4-N5 3°; N5-C6-P7-C8 56°; hydrogen bond N13-H···O3 2.21 Å | 8.31

### CC(=O)c1nc([P@@](C)CC(=O)O)ncc1NC(=O)Nc1cnsn1

1: C1-C2-C4-N5 1°; N5-C6-P7-C8 33°; C6-P7-C9-C10 179°; P7-C9-C10-O11 80°; C9-C10-O12-H33 177°; hydrogen bond N16-H···O3 1.80 Å | 0.00
2: C1-C2-C4-N5 2°; N5-C6-P7-C8 -145°; C6-P7-C9-C10 169°; P7-C9-C10-O11 -108°; C9-C10-O12-H33 -179°; hydrogen bond N16-H···O3 1.81 Å | 2.25
3: C1-C2-C4-N5 -6°; N5-C6-P7-C8 -132°; C6-P7-C9-C10 -176°; P7-C9-C10-O11 86°; C9-C10-O12-H33 177°; hydrogen bond N16-H···O3 1.94 Å; hydrogen bond N16-H···N24 2.02 Å | 6.42
4: C1-C2-C4-N5 -3°; N5-C6-P7-C8 61°; C6-P7-C9-C10 74°; P7-C9-C10-O11 27°; C9-C10-O12-H33 -179°; hydrogen bond N16-H···O3 1.92 Å; hydrogen bond N16-H···N24 2.02 Å | 10.42
5: C1-C2-C4-N5 -3°; N5-C6-P7-C8 38°; C6-P7-C9-C10 -42°; P7-C9-C10-O11 -18°; C9-C10-O12-H33 179°; hydrogen bond N16-H···O3 1.82 Å | 12.55

### CC(=O)c1nc(S(=O)(=O)CF)nc(N)c1C(F)(F)F

1: C1-C2-C4-N5 -59°; N5-C6-S7-O8 -93°; C6-S7-C10-F11 65°; N12-C13-N14-H25 171°; C13-C15-C16-F17 152° | 0.00
2: C1-C2-C4-N5 -60°; N5-C6-S7-O8 -149°; C6-S7-C10-F11 -63°; N12-C13-N14-H25 173°; C13-C15-C16-F17 153° | 0.89
3: C1-C2-C4-N5 53°; N5-C6-S7-O8 92°; C6-S7-C10-F11 64°; N12-C13-N14-H25 -171°; C13-C15-C16-F17 -153° | 2.12
4: C1-C2-C4-N5 -52°; N5-C6-S7-O8 90°; C6-S7-C10-F11 65°; N12-C13-N14-H25 172°; C13-C15-C16-F17 32° | 2.90